## Geometry, computed (gas phase, Å, at the energy minimum)

41
C11H21F2N3O3S
H 0.3235 -3.3817 -0.7361
O -0.2070 1.1574 1.7762
H -1.9101 0.9640 -2.7414
H -0.6459 0.3984 -3.8622
O 1.0723 0.5156 -2.1146
H -3.2976 -0.3486 -1.5094
H 1.0876 -0.6050 2.7740
C 0.4818 0.9057 0.5711
C -2.9051 -0.6281 -0.5249
C -0.4964 0.0696 -0.3505
H 1.7994 2.1769 -0.6831
F 1.3702 3.0204 1.0609
H 2.7781 -2.1402 2.1153
N 2.9398 0.4473 0.2120
S -0.8540 -2.1102 1.4682
H 0.2998 1.8170 2.2599
H -3.7410 -0.6168 0.1757
H -2.5412 -1.6458 -0.5619
H 2.9072 0.2989 -0.7881
H 3.3930 -1.3060 3.3701
H 3.7033 -0.0906 0.6053
C 1.7310 -0.0324 0.8035
C 0.9708 2.2564 -0.0000
C -0.0878 0.3031 -1.8283
O 1.3699 -1.2795 0.1849
H -1.2999 -0.9415 1.9462
C -0.0097 -1.4096 -0.0163
H -1.1439 -2.6704 -1.4034
H -3.4341 1.5903 0.3737
F -0.0291 2.9466 -0.6095
C 2.0032 -0.2740 2.2907
H -2.4923 2.0881 -1.0326
C -1.1312 0.2220 -2.9071
H 0.4572 -2.1516 -1.9852
H 2.3181 0.6704 2.7371
H -1.6060 -0.7576 -2.9071
N 3.1046 -1.2269 2.4054
H -1.8424 2.2968 0.6021
C -2.4242 1.6433 -0.0317
N -1.8930 0.2899 -0.0235
C -0.1190 -2.4616 -1.1151
SMILES: CC(=O)[C@]1(N(C)C)[C@](O)(C(F)F)[C@@](N)(CN)O[C@@]1(C)S

41
C11H21F2N3O3S
H -2.0439 -0.6123 2.5004
S -0.9904 -2.7806 1.0331
C 1.5153 0.2037 0.6874
N 1.8318 1.1077 1.7651
H 1.8328 1.1650 -1.5922
C -0.9960 -0.3818 2.3487
N 3.3846 1.0878 -0.5964
C -0.4406 -1.0361 1.0844
H 2.3643 0.6000 2.4593
O 0.9843 -1.0514 1.1348
C 0.4383 0.7519 -0.3228
H -0.4302 -0.7819 3.1896
H 4.3076 0.9257 -0.9729
C 2.8552 -0.1223 0.0294
H 2.7225 -0.8820 -0.7321
C -0.5740 -1.3579 -1.4423
H 1.2359 -2.3667 -0.7975
H 3.4430 1.8234 0.0973
H -3.0789 -0.9635 0.9589
C -0.7355 -0.3054 -0.2726
H 1.0240 1.5089 2.2125
C -0.0080 2.2056 -0.0467
H -0.8941 0.6961 2.3260
H 0.4009 -3.0574 -2.2095
H -2.9376 0.4038 -2.2578
H -3.4814 -1.1554 -0.7463
H -0.5596 -3.0450 2.2721
H 1.3149 -1.5464 -2.3700
H -0.7551 2.5267 -0.7587
H 3.4971 -0.5366 0.8145
O -1.5469 -1.5616 -2.1316
O 0.9223 0.8020 -1.6467
F -0.4967 2.4355 1.2032
N -2.0316 0.3518 -0.3336
H -1.4093 1.2479 -2.1585
F 1.0709 3.0208 -0.1869
H -4.0396 0.2682 0.1518
C -2.3202 1.0253 -1.6094
H -2.8535 1.9566 -1.4051
C -3.2123 -0.4309 0.0266
C 0.6895 -2.1392 -1.7052
SMILES: CC(=O)[C@]1(N(C)C)[C@@](O)(C(F)F)[C@](N)(CN)O[C@]1(C)S

29
C9H17NO2
H 0.9000 1.7304 -3.0496
H 0.2665 -3.3084 1.7147
C -1.0201 0.8124 2.0678
H 1.3989 -1.9203 1.6061
H 0.0318 -1.8488 2.6920
H -1.4937 -0.1335 2.3290
C 0.8019 -0.0063 -2.1707
H 0.0734 2.5553 0.4246
O -1.4518 -2.2616 0.1878
H -0.9542 -1.2170 -2.4129
H -0.7373 1.3180 2.9901
O 1.1889 1.3665 -2.2103
H 2.0354 -0.0750 -0.3769
H 1.0624 2.3569 1.8787
C 0.7666 1.8807 0.9445
C 0.3623 -2.2263 1.7248
C -1.1888 0.2756 -0.8718
H 1.6457 1.7677 0.3192
C -0.7110 -0.1649 -2.2527
H 1.3189 -1.6032 -0.8506
C -0.5157 -1.6426 0.6449
N 0.1732 0.5906 1.2634
H 1.3299 -0.5608 -2.9500
H -1.1455 0.4115 -3.0708
C 1.1350 -0.5294 -0.7815
H -1.7674 1.4333 1.5544
C -0.1215 -0.2608 0.1058
H -1.2051 1.3639 -0.8171
H -2.1787 -0.1041 -0.6330
SMILES: CC(=O)[C@]1(N(C)C)CC[C@@H](O)C1

27
C8H15NO3
C 0.3268 -1.4972 0.2237
O -1.0686 -0.0319 -0.9200
H -1.0266 -0.8363 2.4877
O 1.3794 0.7390 -1.7817
H -1.6891 0.7532 2.8168
C -0.9585 -1.1539 -1.7933
H -0.8902 2.6537 1.7882
C 1.2493 0.6502 -0.5790
H -0.0999 2.5478 0.2132
C -0.8215 2.0683 0.8729
H 3.2286 1.3208 -0.2023
H -1.9312 -1.6419 -1.8174
O -0.7023 -0.7533 -3.0970
H -0.1425 -3.0938 -1.2006
C -1.4109 0.0662 2.0205
H -0.3982 -1.9378 0.9031
H 2.0066 1.9585 0.9278
H 1.0424 -1.9297 -1.7820
H 2.5383 0.3075 1.1006
C 0.1386 -2.0441 -1.1862
N -0.3868 0.7126 1.2093
C -0.0083 -0.0120 0.0283
H -1.7910 2.0775 0.3666
C 2.3347 1.0855 0.3668
H -2.3107 -0.1760 1.4442
H 1.3227 -1.6605 0.6313
H 0.0688 -0.1723 -3.0415
SMILES: CC(=O)[C@]1(N(C)C)CC[C@H](O)O1

27
C8H15NO3
O -1.6668 1.9920 -0.1994
H 0.8439 -1.4857 -2.9150
C 0.4333 0.2103 2.0371
C -1.6023 0.8048 0.0412
H 2.1291 1.9394 1.1762
C 1.2848 1.8208 0.4988
H -0.3126 0.9261 2.4072
H -2.4147 -0.4773 1.5465
H 1.6389 2.0032 -0.5108
H -3.0622 -0.7404 -0.0512
O 1.5961 -2.3017 0.0704
C -2.7416 0.0353 0.6429
H 1.8997 -1.4490 0.4100
H 0.5273 2.5706 0.7461
N 0.7933 0.4530 0.6398
C 0.9850 -1.0318 -1.9372
H 0.1616 -2.9364 -1.1566
H 2.0419 -0.8015 -1.8237
C -0.2973 0.0684 -0.2740
H -3.5586 0.7168 0.8583
O -0.5126 -1.3223 -0.1361
H 0.0521 -0.8010 2.1463
C 0.1070 0.2035 -1.7395
H -0.8016 0.1335 -2.3365
C 0.5590 -1.9886 -0.8067
H 1.3275 0.3148 2.6490
H 0.5897 1.1430 -1.9832
SMILES: CC(=O)[C@]1(N(C)C)CC[C@@H](O)O1

44
C16H23N3O2
H -3.0478 -0.9612 -2.1730
C -2.9015 -1.5741 -1.2742
H 1.5679 -0.7927 -3.4063
H -3.7990 -1.5035 -0.6636
C -1.9769 0.2328 -0.0089
C 1.1237 -0.4037 -2.5027
H -1.5170 3.3888 3.0287
H -0.5192 -0.6975 3.8397
C 1.8161 0.6782 -1.7120
H -0.3224 -4.7855 -0.6444
N -1.7651 -1.1321 -0.4770
H -2.7827 -2.6129 -1.5799
H 2.9631 2.4838 1.7192
H -1.1510 0.5350 0.6263
C 1.9623 2.6670 -0.1676
C -0.8704 2.5274 2.9166
C -0.3647 -2.8336 -1.4923
H 1.4741 -0.3963 2.3785
H -2.0819 0.9428 -0.8363
H 0.6916 -3.5800 0.1864
O 0.5443 -0.9500 -0.3147
N -0.3243 -0.5007 -2.3738
H 2.9123 2.9372 -0.6358
H 2.8273 0.8660 -2.0603
H 2.7295 0.9469 0.9058
C 0.7974 0.4246 2.5669
C 1.1101 1.8899 -1.1680
C -0.2621 -3.7542 -0.3114
H -2.8891 0.2436 0.5857
C 1.0311 1.6645 1.9708
O -0.2873 -3.2150 -2.6390
C -1.1753 1.3333 3.5562
C -0.5275 -1.3187 -1.1750
H -2.0596 1.2540 4.1714
H -0.6748 -1.0184 -3.1717
N 0.2038 2.7028 2.1429
H -1.0438 -3.5204 0.4085
H 1.4542 3.5952 0.0918
C 2.2534 1.9045 1.1229
C 1.6630 -0.7131 -1.1431
H 2.5124 -1.3516 -0.9453
C -0.3174 0.2567 3.3737
H 0.1683 1.5964 -0.7112
H 0.8551 2.5439 -2.0047
SMILES: CC(=O)[C@]1(N(C)C)N[C@H]2[C@@H](CCCc3ccccn3)[C@H]2O1